Computed enthalpies of isomers (isolated molecules, 298.15 K)

**C8H16O2 (±0.2 kcal/mol)**

isomer: enthalpy above the lowest of these (kcal/mol)
OC[C@@H]1CC[C@H](CO)CC1: 1.7
OC[C@@H]1CC[C@@H](CO)CC1: 0.0

**C14H28N2 (±0.3 kcal/mol)**

CC(C)(C)[C@H]1NCNC[C@H]2CCCCC[C@@H]21: 4.6
CC(C)(C)[C@H]1NCNC[C@H]2CCCCC[C@H]21: 1.5
CC(C)(C)[C@H]1NCNC[C@@H]2CCCCC[C@H]21: 1.3
CC(C)(C)[C@H]1NCNC[C@@H]2CCCCC[C@@H]21: 0.0

**C8H7F2NO (±0.2 kcal/mol)**

O/N=C(/CF)c1ccc(F)cc1: 0.5
O/N=C(\CF)c1ccc(F)cc1: 0.0

**C5H10O2S (±0.18 kcal/mol)**

OC[C@H]1C[C@@H](S)CO1: 0.1
OC[C@H]1C[C@H](S)CO1: 0.0

**C7H13NS2 (±0.2 kcal/mol)**

C=C[C@H](SC)S/C=C/CN: 0.1
C=C[C@H](SC)S/C=C\CN: 0.0

**C3H3N3O2 (±0.18 kcal/mol)**

[N-]=[N+]=N/C=C\C(=O)O: 3.7
[N-]=[N+]=N/C=C/C(=O)O: 0.0

**C7H14O2 (±0.4 kcal/mol)**

CC(C)C/C=C/COO: 87.5
CO[C@H]1CCC[C@@H]1OC: 37.2
C=C[C@H](CO)CCCO: 37.0
CCC[C@H](C)OC(C)=O: 0.0

**C5H11NOS (±0.18 kcal/mol)**

CS[C@H]1CO[C@@H](C)N1: 0.6
CS[C@H]1CO[C@H](C)N1: 0.0